## Tautomers (computed, isolated molecules, 298.15 K, ±2 kJ/mol)

tautomer A	tautomer B	ΔH (A to B) (kJ/mol)	ΔG (A to B) (kJ/mol)
C#CC(N)=C(O)NCOC(C)=O	C#CC(N)C(=O)NCOC(C)=O	-56.1	-58.9
C#CC(=N)C(O)NCOC(C)=O	C#CC(N)C(=O)NCOC(C)=O	-83.3	-83.4
C#CC(N)=C(O)NCOC(=C)O	C#CC(N)C(=O)NCOC(C)=O	-161.9	-165.2
C#CC(N)C(O)=NCOC(=C)O	C#CC(N)C(=O)NCOC(C)=O	-177.5	-181.1
OC(O)=C1C=CNC=C1	O=C(O)C1C=CNC=C1	-70.1	-69.3
OC1=C(Cc2ccccc2)CC(Cl)O1	O=C1OC(Cl)CC1Cc1ccccc1	-96.6	-94.2
C=C(O)OC1CCCC(OC(C)=O)N1	CC(=O)OC1CCCC(OC(C)=O)N1	-98.8	-105.2
C=C(O)OC1CCCC(OC(=C)O)N1	CC(=O)OC1CCCC(OC(C)=O)N1	-218.4	-224.9
OC1=CC(O)CCN1F	O=C1CC(O)CCN1F	-63.0	-61.5
CS(=O)(=O)C1=C(O)NC(=O)C1CCl	CS(=O)(=O)C1C(=O)NC(=O)C1CCl	-57.3	-58.4
CS(=O)(=O)C1=C(O)N=C(O)C1CCl	CS(=O)(=O)C1C(=O)NC(=O)C1CCl	-113.4	-115.1
CS(=O)(=O)C1C(O)=NC(=O)C1CCl	CS(=O)(=O)C1C(=O)NC(=O)C1CCl	-73.8	-73.9
CS(=O)(=O)C1C(=O)N=C(O)C1CCl	CS(=O)(=O)C1C(=O)NC(=O)C1CCl	-65.7	-65.8
COC(O)=CC(=O)O	COC(=O)CC(=O)O	-35.4	-39.1
COC(=O)C=C(O)O	COC(=O)CC(=O)O	-31.6	-35.3
OC(CC1CC1)=NCc1ccco1	O=C(CC1CC1)NCc1ccco1	-59.3	-60.6
OC(=CC1CC1)NCc1ccco1	O=C(CC1CC1)NCc1ccco1	-97.2	-97.6